# Calculated conformers (gas phase, atoms numbered as in the SMILES, hydrogens last, ±0.004 eV)

## N#C[C@@](N)(C[N+](=O)[O-])c1ccco1

conformer  shape                                                                                                    relative energy (eV)
1          C2-C3-N4-H14 59°; C2-C3-C5-N6 -55°; C3-C5-N6-O7 159°; C2-C3-C9-C10 137°; hydrogen bond N4-H···O8 2.18 Å  0.000
2          C2-C3-N4-H14 -67°; C2-C3-C5-N6 -63°; C3-C5-N6-O7 178°; C2-C3-C9-C10 6°; hydrogen bond N4-H···O8 2.21 Å   0.001
3          C2-C3-N4-H14 -62°; C2-C3-C5-N6 170°; C3-C5-N6-O7 46°; C2-C3-C9-C10 120°; hydrogen bond N4-H···O7 2.17 Å  0.053
4          C2-C3-N4-H14 63°; C2-C3-C5-N6 -174°; C3-C5-N6-O7 101°; C2-C3-C9-C10 131°                                 0.068
5          C2-C3-N4-H14 165°; C2-C3-C5-N6 173°; C3-C5-N6-O7 57°; C2-C3-C9-C10 109°; hydrogen bond N4-H···O7 2.17 Å  0.073

## N#C[C@@](N)(C[SiH3])C1CCC1

conformer  shape                                                   relative energy (eV)
1          C2-C3-N4-H11 -63°; C2-C3-C5-Si6 -164°; C2-C3-C7-C8 54°  0.000
2          C2-C3-N4-H11 58°; C2-C3-C5-Si6 -58°; C2-C3-C7-C8 54°    0.032
3          C2-C3-N4-H11 60°; C2-C3-C5-Si6 62°; C2-C3-C7-C8 61°     0.057
4          C2-C3-N4-H11 67°; C2-C3-C5-Si6 -56°; C2-C3-C7-C8 177°   0.081
5          C2-C3-N4-H11 179°; C2-C3-C5-Si6 176°; C2-C3-C7-C8 -56°  0.105

## N#C[C@@](N)(Cc1ccc(C(F)(F)F)cc1)B(O)O

conformer  shape                                                                                                                         relative energy (eV)
1          C2-C3-N4-H19 66°; C2-C3-C5-C6 174°; C3-C5-C6-C7 88°; C8-C9-C10-F11 -27°; C2-C3-B16-O17 137°; hydrogen bond O17-H···N4 2.21 Å  0.000
2          C2-C3-N4-H19 63°; C2-C3-C5-C6 173°; C3-C5-C6-C7 91°; C8-C9-C10-F11 -27°; C2-C3-B16-O17 147°; hydrogen bond O17-H···N4 2.28 Å  0.064
3          C2-C3-N4-H19 48°; C2-C3-C5-C6 -66°; C3-C5-C6-C7 87°; C8-C9-C10-F11 40°; C2-C3-B16-O17 91°                                     0.078

## N#C[C@@](N)(Cc1ccc(C(F)(F)F)cc1)C(F)F

conformer  shape                                                                                         relative energy (eV)
1          C2-C3-N4-H19 65°; C2-C3-C5-C6 -66°; C3-C5-C6-C7 -94°; C8-C9-C10-F11 -33°; C2-C3-C16-F17 -57°  0.000
2          C2-C3-N4-H19 -178°; C2-C3-C5-C6 64°; C3-C5-C6-C7 97°; C8-C9-C10-F11 32°; C2-C3-C16-F17 -178°  0.053
3          C2-C3-N4-H19 179°; C2-C3-C5-C6 -68°; C3-C5-C6-C7 84°; C8-C9-C10-F11 89°; C2-C3-C16-F17 176°   0.067
4          C2-C3-N4-H19 58°; C2-C3-C5-C6 169°; C3-C5-C6-C7 80°; C8-C9-C10-F11 -42°; C2-C3-C16-F17 -59°   0.074